# Reaction enthalpies from bond strengths, calculated (gas phase, 298.15 K, bond dissociation enthalpies in kJ/mol, ±2 kJ/mol)

CCc1ccc(SC)s1 + S (hydrogen sulfide) -> CSc1ccc(S)s1 + CC (ethane): ΔH 22.9 kJ/mol
  broken: C-C in CCc1ccc(SC)s1 445.1, S-H in S (hydrogen sulfide) 380.5
  formed: C-S in CSc1ccc(S)s1 379.9, C-H in CC (ethane) 422.8